Vibrations, calculated (gas phase, harmonic)

**N#Cc1ccc(/C(O)=C/C(=O)CCCO)cc1, C13H13NO3**

Harmonic vibrations (cm^-1): 14, 29, 53, 74, 90, 115, 130, 154, 159, 220, 245, 253, 298, 339, 368, 406, 408, 418, 463, 498, 535, 544, 563, 582, 652, 656, 687, 749, 757, 792, 824, 852, 856, 871, 917, 937, 942, 961, 982, 998, 1037, 1039, 1085, 1102, 1124, 1132, 1154, 1195, 1201, 1224, 1242, 1287, 1300, 1310, 1337, 1370, 1386, 1399, 1407, 1437, 1444, 1456, 1470, 1484, 1526, 1545, 1606, 1645, 1661, 1685, 2281, 3018, 3030, 3051, 3074, 3075, 3101, 3186, 3202, 3208, 3216, 3227, 3234, 3804
Zero-point energy: 6.471 eV
Entropy at 298.15 K (vibrations below 60 cm^-1 counted as 60): 533.6 J/(mol K)
Rotational constants (GHz): 1.614, 0.159, 0.153

**O=C(N[C@@H]1Cc2ccccc21)c1cnc2cnncc2c1, C16H12N4O**

Harmonic vibrations (cm^-1): 14, 33, 40, 46, 88, 125, 159, 174, 201, 222, 249, 289, 356, 387, 397, 410, 439, 472, 483, 485, 502, 536, 552, 578, 605, 647, 656, 667, 720, 758, 769, 790, 804, 814, 818, 875, 887, 905, 913, 942, 949, 960, 963, 964, 981, 1000, 1003, 1011, 1019, 1092, 1106, 1126, 1152, 1168, 1182, 1190, 1193, 1220, 1244, 1252, 1263, 1306, 1311, 1325, 1344, 1354, 1377, 1394, 1429, 1462, 1473, 1480, 1495, 1498, 1541, 1610, 1620, 1644, 1649, 1660, 1735, 3069, 3106, 3129, 3159, 3169, 3180, 3190, 3190, 3198, 3199, 3206, 3637
Zero-point energy: 6.880 eV
Entropy at 298.15 K (vibrations below 60 cm^-1 counted as 60): 538.8 J/(mol K)
Rotational constants (GHz): 1.028, 0.118, 0.111

**CC(=O)OCCCCC(N)=O, C7H13NO3**

Harmonic vibrations (cm^-1): 24, 46, 59, 97, 106, 120, 168, 200, 246, 322, 368, 373, 408, 436, 517, 567, 613, 626, 638, 740, 762, 836, 853, 898, 922, 988, 991, 1044, 1073, 1075, 1099, 1127, 1141, 1193, 1252, 1286, 1304, 1311, 1339, 1382, 1396, 1408, 1412, 1430, 1479, 1481, 1487, 1493, 1507, 1510, 1640, 1763, 1780, 3035, 3045, 3067, 3072, 3083, 3090, 3094, 3130, 3142, 3148, 3184, 3575, 3719
Zero-point energy: 5.562 eV
Entropy at 298.15 K (vibrations below 60 cm^-1 counted as 60): 464.7 J/(mol K)
Rotational constants (GHz): 1.628, 0.698, 0.542

**OB(O)[C@@H]1CC[C@@]2(F)CCCCC[C@H]2C1, C11H20BFO2**

Harmonic vibrations (cm^-1): 22, 60, 81, 106, 142, 185, 204, 241, 261, 276, 293, 332, 355, 382, 401, 440, 454, 483, 504, 518, 537, 567, 580, 612, 653, 702, 762, 798, 806, 855, 874, 884, 908, 935, 940, 977, 992, 996, 1016, 1030, 1034, 1055, 1074, 1095, 1105, 1126, 1144, 1150, 1184, 1192, 1213, 1226, 1236, 1247, 1278, 1298, 1311, 1320, 1331, 1335, 1363, 1370, 1371, 1386, 1392, 1395, 1397, 1406, 1408, 1418, 1439, 1478, 1486, 1492, 1494, 1496, 1505, 1510, 1516, 2977, 3015, 3017, 3025, 3027, 3027, 3032, 3035, 3043, 3053, 3062, 3063, 3067, 3070, 3078, 3082, 3090, 3101, 3889, 3898
Zero-point energy: 8.436 eV
Entropy at 298.15 K (vibrations below 60 cm^-1 counted as 60): 492.6 J/(mol K)
Rotational constants (GHz): 1.138, 0.358, 0.312

**OB(O)[C@@H]1CC[C@]2(F)CCCCC[C@H]2C1, C11H20BFO2**

Harmonic vibrations (cm^-1): 31, 53, 81, 100, 162, 198, 227, 266, 286, 318, 324, 343, 366, 384, 424, 432, 448, 474, 506, 512, 525, 584, 590, 612, 675, 727, 767, 794, 808, 837, 863, 882, 900, 930, 962, 976, 984, 997, 1008, 1017, 1024, 1049, 1072, 1091, 1110, 1121, 1138, 1156, 1158, 1179, 1185, 1230, 1238, 1257, 1275, 1292, 1298, 1309, 1333, 1346, 1372, 1376, 1378, 1380, 1390, 1394, 1399, 1408, 1414, 1415, 1426, 1481, 1488, 1490, 1492, 1502, 1505, 1506, 1517, 2989, 3000, 3009, 3013, 3022, 3022, 3026, 3032, 3038, 3042, 3059, 3063, 3065, 3069, 3072, 3086, 3092, 3096, 3894, 3898
Zero-point energy: 8.441 eV
Entropy at 298.15 K (vibrations below 60 cm^-1 counted as 60): 486.0 J/(mol K)
Rotational constants (GHz): 1.150, 0.394, 0.351